**Computed dissociation curves of C=C=CP(C)C and C, P···C (gas phase, molecules kept rigid in the shapes that they have in contact, zero with the same shapes far apart, ±0.1 kcal/mol)**

distance (Å),energy (kcal/mol)
3.56,-0.9
3.76,-1.6
3.96,-1.7
4.16,-1.6
4.36,-1.5
4.66,-1.1
4.96,-0.9
5.46,-0.5
5.96,-0.3
6.96,-0.1
7.96,-0.1
9.96,0.0